**Bond lengths and angles, computed (isolated molecules, atoms numbered as in the SMILES, hydrogens last)**

C=C[C@@H](O)S/C=C/CO

| bond | length (Å) |
| --- | --- |
| C1=C2 | 1.330 |
| C2-C3 | 1.500 |
| C3-O4 | 1.401 |
| C3-S5 | 1.827 |
| S5-C6 | 1.752 |
| C6=C7 | 1.335 |
| C7-C8 | 1.494 |
| C8-O9 | 1.422 |
| C1-H10 | 1.080 |
| C1-H11 | 1.079 |
| C2-H12 | 1.083 |
| C3-H13 | 1.090 |
| O4-H14 | 0.963 |
| C6-H15 | 1.085 |
| C7-H16 | 1.084 |
| C8-H17 | 1.089 |
| C8-H18 | 1.094 |
| O9-H19 | 0.959 |

| angle | value (degrees) |
| --- | --- |
| C1-C2-C3 | 123.7 |
| C2-C3-O4 | 114.4 |
| C2-C3-S5 | 106.9 |
| O4-C3-S5 | 112.2 |
| C3-S5-C6 | 98.8 |
| S5-C6-C7 | 123.2 |
| C6-C7-C8 | 122.4 |
| C7-C8-O9 | 111.9 |

C=C[C@@H](O)S/C=C\CO

| bond | length (Å) |
| --- | --- |
| C1=C2 | 1.330 |
| C2-C3 | 1.495 |
| C3-O4 | 1.388 |
| C3-S5 | 1.853 |
| S5-C6 | 1.770 |
| C6=C7 | 1.337 |
| C7-C8 | 1.492 |
| C8-O9 | 1.438 |
| C1-H10 | 1.080 |
| C1-H11 | 1.079 |
| C2-H12 | 1.082 |
| C3-H13 | 1.094 |
| O4-H14 | 0.969 |
| C6-H15 | 1.083 |
| C7-H16 | 1.084 |
| C8-H17 | 1.091 |
| C8-H18 | 1.090 |
| O9-H19 | 0.960 |

| angle | value (degrees) |
| --- | --- |
| C1-C2-C3 | 123.4 |
| C2-C3-O4 | 110.1 |
| C2-C3-S5 | 106.0 |
| O4-C3-S5 | 114.0 |
| C3-S5-C6 | 99.7 |
| S5-C6-C7 | 125.0 |
| C6-C7-C8 | 124.9 |
| C7-C8-O9 | 107.0 |

C=C[C@@H](O)S/C=C/OC

| bond | length (Å) |
| --- | --- |
| C1=C2 | 1.331 |
| C2-C3 | 1.490 |
| C3-O4 | 1.406 |
| C3-S5 | 1.834 |
| S5-C6 | 1.752 |
| C6=C7 | 1.340 |
| C7-O8 | 1.345 |
| O8-C9 | 1.418 |
| C1-H10 | 1.080 |
| C1-H11 | 1.080 |
| C2-H12 | 1.083 |
| C3-H13 | 1.095 |
| O4-H14 | 0.960 |
| C6-H15 | 1.079 |
| C7-H16 | 1.081 |
| C9-H17 | 1.084 |
| C9-H18 | 1.091 |
| C9-H19 | 1.091 |

| angle | value (degrees) |
| --- | --- |
| C1-C2-C3 | 124.2 |
| C2-C3-O4 | 109.8 |
| C2-C3-S5 | 111.4 |
| O4-C3-S5 | 112.1 |
| C3-S5-C6 | 100.8 |
| S5-C6-C7 | 119.2 |
| C6-C7-O8 | 127.3 |
| C7-O8-C9 | 115.9 |